**Isomers, calculated (gas phase, 298.15 K)**

**C5H12N2O2 (±1.7 kJ/mol)**

isomer,ΔH relative to the lowest isomer listed (kJ/mol)
CC(C)(CN)C[N+](=O)[O-],270
NN1CCO[C@H](CO)C1,188
CO/C(CO)=N/CCN,118
CN(C)[C@H](CN)C(=O)O,43
C[C@H](N)C(=O)OCCN,24
CC[C@H](N)C(=O)OCN,0

**C10H11F3N2 (±1 kJ/mol)**

isomer,ΔH relative to the lowest isomer listed (kJ/mol)
CN(/C=C\c1ccncc1)CC(F)(F)F,18
CN(/C=C/c1ccncc1)CC(F)(F)F,0

**C12H26N2O2SSi (±3 kJ/mol)**

isomer,ΔH relative to the lowest isomer listed (kJ/mol)
CSCCN(O[Si](C)(C)C)C1(/C=N/O)CCCC1,297
COC(=O)[C@H]1C[C@H](SC)CN[C@@H]([Si](C)(C)C)[C@H]1N,102
C[Si](C)(C)NS(=O)(=O)[C@H]1C[C@H]2CCC[C@@H]2CCN1,0

**C13H14O2 (±1 kJ/mol)**

isomer,ΔH relative to the lowest isomer listed (kJ/mol)
C=CC/C(O)=C\C(=O)Cc1ccccc1,39
C=CC/C(O)=C/C(=O)Cc1ccccc1,0

**C6H11NOS (±0.8 kJ/mol)**

isomer,ΔH relative to the lowest isomer listed (kJ/mol)
C=C[C@H](O)N/C=C/SC,6
C=C[C@H](O)N/C=C\SC,0

**C14H19NO2 (±1.1 kJ/mol)**

isomer,ΔH relative to the lowest isomer listed (kJ/mol)
CO/C(COc1ccccc1)=N\CC1CCC1,14
CO/C(COc1ccccc1)=N/CC1CCC1,0

**C8H15NO3 (±0.9 kJ/mol)**

isomer,ΔH relative to the lowest isomer listed (kJ/mol)
CC(=O)O/C(CC(C)(C)C)=N/O,3
CC(=O)O/C(CC(C)(C)C)=N\O,0

**C9H15NO2 (±2 kJ/mol)**

isomer,ΔH relative to the lowest isomer listed (kJ/mol)
C1CO[C@H]2NCO[C@@H]3CC[C@@]32C1,82
CO[C@]12CCC[C@@]1(C=O)CCN2,19
C=CNC(=O)C1(OC)CCCC1,2
C=C[C@H]1CC[C@H](C(C)=O)[C@H](O)N1,0